**Reaction enthalpies from bond strengths (computed, gas phase, 298.15 K, bond dissociation enthalpies in kJ/mol, from a machine-learned potential, ±3 kJ/mol)**

O=C(O)CNc1cccc(CO)c1 + chloromethane (CCl) -> Cc1cccc(CO)c1 + O=C(O)CNCl
Broken: C-N in O=C(O)CNc1cccc(CO)c1 423.0, C-Cl in chloromethane (CCl) 349.7
Formed: C-C in Cc1cccc(CO)c1 431.2, N-Cl in O=C(O)CNCl 246.3
ΔH = 772.7 - 677.5 = 95.2 kJ/mol